**Electron affinities of radicals, computed (isolated molecules, 298.15 K, ±2 kJ/mol)**

radical	anion	electron affinity (kJ/mol)
[NH]C(=O)C1CCC(N)C1	[NH-]C(=O)C1CCC(N)C1	299
NC(=O)[C]1CCC(N)C1	NC(=O)[C-]1CCC(N)C1	127